Conformers (calculated, gas phase, atoms numbered as in the SMILES, hydrogens last, ±0.4 kJ/mol):

ON[C@@H]1C[C@H]([C@@H](F)c2noc3c2SCCCNC3)N[C@@H]2C[C@@]2(F)C1:

{"conformer": "1", "shape": "H25-O1-N2-C3 -126°; O1-N2-C3-C4 -168°; C4-C5-C6-F7 173°; C5-C6-C8-N9 101°", "delta_e_kj_per_mol": 0.0}
{"conformer": "2", "shape": "H25-O1-N2-C3 -121°; O1-N2-C3-C4 71°; C4-C5-C6-F7 58°; C5-C6-C8-N9 -21°", "delta_e_kj_per_mol": 2.3}
{"conformer": "3", "shape": "H25-O1-N2-C3 -127°; O1-N2-C3-C4 -168°; C4-C5-C6-F7 63°; C5-C6-C8-N9 120°", "delta_e_kj_per_mol": 5.0}
{"conformer": "4", "shape": "H25-O1-N2-C3 -127°; O1-N2-C3-C4 -168°; C4-C5-C6-F7 57°; C5-C6-C8-N9 -11°; hydrogen bond N19-H···N9 2.25 Å", "delta_e_kj_per_mol": 9.7}
{"conformer": "5", "shape": "H25-O1-N2-C3 -124°; O1-N2-C3-C4 -57°; C4-C5-C6-F7 56°; C5-C6-C8-N9 -14°; hydrogen bond N19-H···N9 2.27 Å", "delta_e_kj_per_mol": 9.7}

ON[C@@H]1C[C@H]([C@@H](F)c2noc3c2SCCCNC3)N[C@H]2C[C@]2(F)C1:

{"conformer": "1", "shape": "H25-O1-N2-C3 125°; O1-N2-C3-C4 -76°; C4-C5-C6-F7 65°; C5-C6-C8-N9 117°", "delta_e_kj_per_mol": 0.0}
{"conformer": "2", "shape": "H25-O1-N2-C3 129°; O1-N2-C3-C4 57°; C4-C5-C6-F7 -59°; C5-C6-C8-N9 -107°", "delta_e_kj_per_mol": 0.2}
{"conformer": "3", "shape": "H25-O1-N2-C3 125°; O1-N2-C3-C4 -76°; C4-C5-C6-F7 59°; C5-C6-C8-N9 119°", "delta_e_kj_per_mol": 2.4}
{"conformer": "4", "shape": "H25-O1-N2-C3 129°; O1-N2-C3-C4 56°; C4-C5-C6-F7 63°; C5-C6-C8-N9 116°", "delta_e_kj_per_mol": 4.3}
{"conformer": "5", "shape": "H25-O1-N2-C3 125°; O1-N2-C3-C4 180°; C4-C5-C6-F7 59°; C5-C6-C8-N9 119°", "delta_e_kj_per_mol": 5.6}